**Calculated bond dissociation enthalpies (gas phase, 298.15 K, machine-learned potential, ±0.5 kcal/mol)**

C=CC(CO)OC=N

| bond | radicals formed | bond dissociation enthalpy (kcal/mol) |
| --- | --- | --- |
| C-O | C=C[CH]CO + N=C[O] | 70.3 |
| C-C | C=C[CH]OC=N + [CH2]O | 72.6 |
| C-H | C=C[C](CO)OC=N + hydrogen atom ([H]) | 84.0 |
| C-H | C=CC([CH]O)OC=N + hydrogen atom ([H]) | 91.1 |
| C-O | [CH2]C(C=C)OC=N + hydroxyl radical ([OH]) | 96.8 |
| C-O | C=CC([O])CO + [CH]=N | 98.7 |
| C-C | vinyl radical ([CH]=C) + N=CO[CH]CO | 100.3 |
| N-H | C=CC(CO)OC=[N] + hydrogen atom ([H]) | 100.6 |
| C-H | C=CC(CO)O[C]=N + hydrogen atom ([H]) | 102.2 |
| O-H | C=CC(C[O])OC=N + hydrogen atom ([H]) | 106.9 |
| C-H | C=[C]C(CO)OC=N + hydrogen atom ([H]) | 109.7 |
| C-H | [CH]=CC(CO)OC=N + hydrogen atom ([H]) | 111.9 |

C=CC(N)OC=N

| bond | radicals formed | bond dissociation enthalpy (kcal/mol) |
| --- | --- | --- |
| C-O | C=C[CH]N + N=C[O] | 66.6 |
| C-N | C=C[CH]OC=N + amino radical ([NH2]) | 77.1 |
| C-H | C=C[C](N)OC=N + hydrogen atom ([H]) | 84.2 |
| N-H | C=CC(N)OC=[N] + hydrogen atom ([H]) | 98.4 |
| C-C | vinyl radical ([CH]=C) + N=CO[CH]N | 99.0 |
| C-H | C=CC(N)O[C]=N + hydrogen atom ([H]) | 99.4 |
| C-O | C=CC(N)[O] + [CH]=N | 99.9 |
| N-H | C=CC([NH])OC=N + hydrogen atom ([H]) | 105.5 |
| C-H | C=[C]C(N)OC=N + hydrogen atom ([H]) | 110.6 |
| C-H | [CH]=CC(N)OC=N + hydrogen atom ([H]) | 112.2 |

C=CC(O)OC=N

| bond | radicals formed | bond dissociation enthalpy (kcal/mol) |
| --- | --- | --- |
| C-O | C=C[CH]O + N=C[O] | 70.6 |
| C-H | C=C[C](O)OC=N + hydrogen atom ([H]) | 84.7 |
| C-O | C=C[CH]OC=N + hydroxyl radical ([OH]) | 87.1 |
| C-C | vinyl radical ([CH]=C) + N=CO[CH]O | 99.1 |
| C-O | C=CC([O])O + [CH]=N | 99.4 |
| N-H | C=CC(O)OC=[N] + hydrogen atom ([H]) | 100.5 |
| C-H | C=CC(O)O[C]=N + hydrogen atom ([H]) | 101.4 |
| O-H | C=CC([O])OC=N + hydrogen atom ([H]) | 109.7 |
| C-H | C=[C]C(O)OC=N + hydrogen atom ([H]) | 111.3 |
| C-H | [CH]=CC(O)OC=N + hydrogen atom ([H]) | 111.6 |

C=CC(OC=N)C(=C)C

| bond | radicals formed | bond dissociation enthalpy (kcal/mol) |
| --- | --- | --- |
| C-O | C=C[CH]C(=C)C + N=C[O] | 57.9 |
| C-H | C=C[C](OC=N)C(=C)C + hydrogen atom ([H]) | 79.9 |
| C-C | C=C[CH]OC=N + C=[C]C | 81.8 |
| C-C | vinyl radical ([CH]=C) + C=C(C)[CH]OC=N | 85.5 |
| C-H | [CH2]C(=C)C(C=C)OC=N + hydrogen atom ([H]) | 88.8 |
| N-H | C=CC(OC=[N])C(=C)C + hydrogen atom ([H]) | 98.5 |
| C-O | C=CC([O])C(=C)C + [CH]=N | 98.7 |
| C-H | C=CC(O[C]=N)C(=C)C + hydrogen atom ([H]) | 100.5 |
| C-C | C=[C]C(C=C)OC=N + methyl radical ([CH3]) | 101.3 |
| C-H | C=[C]C(OC=N)C(=C)C + hydrogen atom ([H]) | 109.6 |
| C-H | [CH]=CC(OC=N)C(=C)C + hydrogen atom ([H]) | 111.5 |
| C-H | [CH]=C(C)C(C=C)OC=N + hydrogen atom ([H]) | 112.2 |

C=CC(OC=N)C(=O)O

| bond | radicals formed | bond dissociation enthalpy (kcal/mol) |
| --- | --- | --- |
| C-O | C=C[CH]C(=O)O + N=C[O] | 60.8 |
| C-C | C=C[CH]OC=N + O=[C]O | 73.8 |
| C-H | C=C[C](OC=N)C(=O)O + hydrogen atom ([H]) | 81.5 |
| C-C | vinyl radical ([CH]=C) + N=CO[CH]C(=O)O | 92.4 |
| C-O | C=CC([O])C(=O)O + [CH]=N | 99.0 |
| N-H | C=CC(OC=[N])C(=O)O + hydrogen atom ([H]) | 100.3 |
| C-H | C=CC(O[C]=N)C(=O)O + hydrogen atom ([H]) | 102.6 |
| C-O | C=CC([C]=O)OC=N + hydroxyl radical ([OH]) | 109.0 |
| O-H | C=CC(OC=N)C([O])=O + hydrogen atom ([H]) | 110.7 |
| C-H | C=[C]C(OC=N)C(=O)O + hydrogen atom ([H]) | 111.0 |
| C-H | [CH]=CC(OC=N)C(=O)O + hydrogen atom ([H]) | 112.0 |

C=CC(OC=N)C(=O)OC

| bond | radicals formed | bond dissociation enthalpy (kcal/mol) |
| --- | --- | --- |
| C-O | C=C[CH]C(=O)OC + N=C[O] | 61.1 |
| C-C | C=C[CH]OC=N + CO[C]=O | 75.0 |
| C-H | C=C[C](OC=N)C(=O)OC + hydrogen atom ([H]) | 82.6 |
| C-O | C=CC(OC=N)C([O])=O + methyl radical ([CH3]) | 89.1 |
| C-C | vinyl radical ([CH]=C) + COC(=O)[CH]OC=N | 93.0 |
| C-H | [CH2]OC(=O)C(C=C)OC=N + hydrogen atom ([H]) | 99.8 |
| N-H | C=CC(OC=[N])C(=O)OC + hydrogen atom ([H]) | 100.1 |
| C-O | C=CC([C]=O)OC=N + methoxy radical (C[O]) | 100.3 |
| C-O | C=CC([O])C(=O)OC + [CH]=N | 100.7 |
| C-H | C=CC(O[C]=N)C(=O)OC + hydrogen atom ([H]) | 102.4 |
| C-H | C=[C]C(OC=N)C(=O)OC + hydrogen atom ([H]) | 110.9 |
| C-H | [CH]=CC(OC=N)C(=O)OC + hydrogen atom ([H]) | 111.9 |

C=CC(OC=N)C(C)=O

| bond | radicals formed | bond dissociation enthalpy (kcal/mol) |
| --- | --- | --- |
| C-O | C=C[CH]C(C)=O + N=C[O] | 61.9 |
| C-C | C=C[CH]OC=N + acetyl radical (C[C]=O) | 66.6 |
| C-H | C=C[C](OC=N)C(C)=O + hydrogen atom ([H]) | 81.6 |
| C-C | C=CC([C]=O)OC=N + methyl radical ([CH3]) | 86.2 |
| C-C | vinyl radical ([CH]=C) + CC(=O)[CH]OC=N | 91.6 |
| C-H | [CH2]C(=O)C(C=C)OC=N + hydrogen atom ([H]) | 96.7 |
| C-O | C=CC([O])C(C)=O + [CH]=N | 97.2 |
| N-H | C=CC(OC=[N])C(C)=O + hydrogen atom ([H]) | 100.1 |
| C-H | C=CC(O[C]=N)C(C)=O + hydrogen atom ([H]) | 101.8 |
| C-H | C=[C]C(OC=N)C(C)=O + hydrogen atom ([H]) | 109.9 |
| C-H | [CH]=CC(OC=N)C(C)=O + hydrogen atom ([H]) | 112.0 |

C=CC(OC=N)C(F)(F)F

| bond | radicals formed | bond dissociation enthalpy (kcal/mol) |
| --- | --- | --- |
| C-O | C=C[CH]C(F)(F)F + N=C[O] | 65.1 |
| C-C | C=C[CH]OC=N + F[C](F)F | 80.2 |
| C-H | C=C[C](OC=N)C(F)(F)F + hydrogen atom ([H]) | 87.8 |
| C-C | vinyl radical ([CH]=C) + N=CO[CH]C(F)(F)F | 99.2 |
| C-O | C=CC([O])C(F)(F)F + [CH]=N | 99.4 |
| N-H | C=CC(OC=[N])C(F)(F)F + hydrogen atom ([H]) | 100.3 |
| C-H | C=CC(O[C]=N)C(F)(F)F + hydrogen atom ([H]) | 102.0 |
| C-H | C=[C]C(OC=N)C(F)(F)F + hydrogen atom ([H]) | 110.3 |
| C-H | [CH]=CC(OC=N)C(F)(F)F + hydrogen atom ([H]) | 112.0 |
| C-F | C=CC(OC=N)[C](F)F + fluorine atom ([F]) | 126.7 |